**Reaction enthalpies from bond strengths, calculated (isolated molecules, 298.15 K, bond dissociation enthalpies in kJ/mol, machine-learned potential, ±2 kJ/mol)**

Cc1ccc(C=CC(O)CO)cc1 + Cl → Cc1ccc(C=CC(O)CO)cc1Cl + [H][H]; broken C-H in Cc1ccc(C=CC(O)CO)cc1 470.5, Cl-H in Cl 431.1; formed C-Cl in Cc1ccc(C=CC(O)CO)cc1Cl 406.6, H-H in [H][H] 435.4; ΔH 901.6 - 842.0 = 59.6 kJ/mol

SCNc1cccc(S)c1 + Br → SCBr + Nc1cccc(S)c1; broken C-N in SCNc1cccc(S)c1 287.1, Br-H in Br 364.7; formed C-Br in SCBr 260.7, N-H in Nc1cccc(S)c1 382.1; ΔH 651.8 - 642.8 = 9.0 kJ/mol